Calculated vibrations of O=Cc1cnnc(F)c1NC(=O)[C@@H]1CN[C@H]2OCCC[C@H]2C1, C14H17FN4O3 (gas phase, harmonic)

Frequencies (harmonic, cm-1): 10, 29, 37, 62, 92, 106, 130, 135, 156, 192, 200, 224, 257, 276, 289, 306, 325, 330, 350, 375, 389, 414, 468, 496, 504, 510, 529, 567, 604, 622, 660, 667, 682, 692, 724, 740, 777, 808, 859, 867, 874, 890, 898, 907, 932, 947, 954, 1004, 1014, 1020, 1021, 1055, 1070, 1081, 1091, 1118, 1126, 1143, 1158, 1180, 1204, 1232, 1236, 1240, 1253, 1275, 1285, 1307, 1312, 1320, 1339, 1350, 1360, 1366, 1380, 1387, 1398, 1412, 1416, 1420, 1429, 1437, 1481, 1485, 1492, 1498, 1506, 1509, 1510, 1516, 1600, 1636, 1734, 1791, 2977, 2979, 2981, 3027, 3034, 3044, 3045, 3055, 3071, 3076, 3087, 3093, 3110, 3112, 3180, 3522, 3572
Zero-point energy: 825.6 kJ/mol
Entropy at 298.15 K (vibrations below 60 cm^-1 counted as 60): 584.1 J/(mol K)
Rotational constants (GHz): 0.588, 0.156, 0.132